Bond dissociation enthalpy by substituent (calculated, isolated molecules, 298.15 K, ±1.8 kJ/mol):

substituent: molecule, product, bond dissociation enthalpy (kJ/mol)
benzyl: N#CCC(O)CCc1ccccc1, N#CC[CH]CCc1ccccc1 + [OH], 401.9
methylsulfonyl: CS(=O)(=O)CC(O)CC#N, CS(=O)(=O)C[CH]CC#N + [OH], 404.8
H: CC(O)CC#N, C[CH]CC#N + [OH], 406.4
phenyl: N#CCC(O)Cc1ccccc1, N#CC[CH]Cc1ccccc1 + [OH], 408.1
fluoromethyl: N#CCC(O)CCF, N#CC[CH]CCF + [OH], 408.5
cyano: N#CCC(O)CC#N, N#CC[CH]CC#N + [OH], 410.0
acetyl: CC(=O)CC(O)CC#N, CC(=O)C[CH]CC#N + [OH], 411.8
methoxy: COCC(O)CC#N, COC[CH]CC#N + [OH], 412.0